Bond dissociation enthalpy by substituent, computed (gas phase, 298.15 K, machine-learned potential, ±2 kJ/mol)

substituent	molecule	product	bond dissociation enthalpy (kJ/mol)
formyl	CNC(=O)NCC=O	[CH2]NC(=O)NCC=O + [H]	392.7
ethyl	CCCNC(=O)NC	[CH2]NC(=O)NCCC + [H]	391.5
mercapto	CNC(=O)NCS	[CH2]NC(=O)NCS + [H]	393.3
isopropyl	CNC(=O)NCC(C)C	[CH2]NC(=O)NCC(C)C + [H]	393.4
benzyl	CNC(=O)NCCc1ccccc1	[CH2]NC(=O)NCCc1ccccc1 + [H]	391.8
H	CNC(=O)NC	[CH2]NC(=O)NC + [H]	391.1
acetamido	CNC(=O)NCNC(C)=O	[CH2]NC(=O)NCNC(C)=O + [H]	393.8
amino	CNC(=O)NCN	[CH2]NC(=O)NCN + [H]	393.3
chloro	CNC(=O)NCCl	[CH2]NC(=O)NCCl + [H]	395.4
trifluoromethyl	CNC(=O)NCC(F)(F)F	[CH2]NC(=O)NCC(F)(F)F + [H]	394.1
methoxycarbonyl	CNC(=O)NCC(=O)OC	[CH2]NC(=O)NCC(=O)OC + [H]	392.3
hydroxymethyl	CNC(=O)NCCO	[CH2]NC(=O)NCCO + [H]	392.2
dimethylamino	CNC(=O)NCN(C)C	[CH2]NC(=O)NCN(C)C + [H]	383.4
acetoxy	CNC(=O)NCOC(C)=O	[CH2]NC(=O)NCOC(C)=O + [H]	394.3
hydroxy	CNC(=O)NCO	[CH2]NC(=O)NCO + [H]	393.4
bromo	CNC(=O)NCBr	[CH2]NC(=O)NCBr + [H]	396.4
aminomethyl	CNC(=O)NCCN	[CH2]NC(=O)NCCN + [H]	392.1
nitro	CNC(=O)NC[N+](=O)[O-]	[CH2]NC(=O)NC[N+](=O)[O-] + [H]	396.2
vinyl	C=CCNC(=O)NC	[CH2]NC(=O)NCC=C + [H]	395.2
carboxy	CNC(=O)NCC(=O)O	[CH2]NC(=O)NCC(=O)O + [H]	392.7
acetyl	CNC(=O)NCC(C)=O	[CH2]NC(=O)NCC(C)=O + [H]	392.2
ethynyl	C#CCNC(=O)NC	C#CCNC(=O)N[CH2] + [H]	391.8
phenyl	CNC(=O)NCc1ccccc1	[CH2]NC(=O)NCc1ccccc1 + [H]	394.4
cyclopropyl	CNC(=O)NCC1CC1	[CH2]NC(=O)NCC1CC1 + [H]	392.1
fluoro	CNC(=O)NCF	[CH2]NC(=O)NCF + [H]	396.0
methoxy	CNC(=O)NCOC	[CH2]NC(=O)NCOC + [H]	393.6
carbamoyl	CNC(=O)NCC(N)=O	[CH2]NC(=O)NCC(N)=O + [H]	393.1
methylsulfonyl	CNC(=O)NCS(C)(=O)=O	[CH2]NC(=O)NCS(C)(=O)=O + [H]	395.9
cyano	CNC(=O)NCC#N	[CH2]NC(=O)NCC#N + [H]	394.7
methyl	CCNC(=O)NC	[CH2]NC(=O)NCC + [H]	391.2
methylthio	CNC(=O)NCSC	[CH2]NC(=O)NCSC + [H]	393.3
tert-butyl	CNC(=O)NCC(C)(C)C	[CH2]NC(=O)NCC(C)(C)C + [H]	390.8

substituent	molecule	product	bond dissociation enthalpy (kJ/mol)
cyano	CP(C)CN(C=O)CC#N	CP(C)C[N]C=O + [CH2]C#N	325.6
formyl	CP(C)CN(C=O)CC=O	CP(C)C[N]C=O + [CH2]C=O	336.0
4-methylphenyl	Cc1ccc(CN(C=O)CP(C)C)cc1	[CH2]c1ccc(C)cc1 + CP(C)C[N]C=O	322.1
H	CN(C=O)CP(C)C	[CH3] + CP(C)C[N]C=O	366.3
carboxymethyl	CP(C)CN(C=O)CCC(=O)O	CP(C)C[N]C=O + [CH2]CC(=O)O	373.6
dimethylamino	CN(C)CN(C=O)CP(C)C	[CH2]N(C)C + CP(C)C[N]C=O	350.2

substituent	molecule	product	bond dissociation enthalpy (kJ/mol)
nitro	CC(=O)CCC[N+](=O)[O-]	CC(=O)C[CH]C[N+](=O)[O-] + [H]	420.3
hydroxymethyl	CC(=O)CCCCO	CC(=O)C[CH]CCO + [H]	411.6
carboxy	CC(=O)CCCC(=O)O	CC(=O)C[CH]CC(=O)O + [H]	418.9
2-hydroxyethyl	CC(=O)CCCCCO	CC(=O)C[CH]CCCO + [H]	407.6
vinyl	C=CCCCC(C)=O	C=CC[CH]CC(C)=O + [H]	417.9
hydroxy	CC(=O)CCCO	CC(=O)C[CH]CO + [H]	414.8
isopropyl	CC(=O)CCCC(C)C	CC(=O)C[CH]CC(C)C + [H]	413.0
formyl	CC(=O)CCCC=O	CC(=O)C[CH]CC=O + [H]	417.0
chloro	CC(=O)CCCCl	CC(=O)C[CH]CCl + [H]	415.7
ethyl	CCCCCC(C)=O	CCC[CH]CC(C)=O + [H]	415.1
acetyl	CC(=O)CCCC(C)=O	CC(=O)C[CH]CC(C)=O + [H]	414.0
fluoro	CC(=O)CCCF	CC(=O)C[CH]CF + [H]	422.3
methylthio	CSCCCC(C)=O	CSC[CH]CC(C)=O + [H]	411.0
methoxycarbonyl	COC(=O)CCCC(C)=O	COC(=O)C[CH]CC(C)=O + [H]	417.7
ethynyl	C#CCCCC(C)=O	C#CC[CH]CC(C)=O + [H]	420.5
acetamido	CC(=O)CCCNC(C)=O	CC(=O)C[CH]CNC(C)=O + [H]	415.0
acetoxy	CC(=O)CCCOC(C)=O	CC(=O)C[CH]COC(C)=O + [H]	420.9
phenyl	CC(=O)CCCc1ccccc1	CC(=O)C[CH]Cc1ccccc1 + [H]	414.9
phosphonooxy	CC(=O)CCCOP(=O)(O)O	CC(=O)C[CH]COP(=O)(O)O + [H]	415.0
dimethoxyphosphoryloxy	COP(=O)(OC)OCCCC(C)=O	COP(=O)(OC)OC[CH]CC(C)=O + [H]	420.9
benzyl	CC(=O)CCCCc1ccccc1	CC(=O)C[CH]CCc1ccccc1 + [H]	408.5
H	CCCC(C)=O	C[CH]CC(C)=O + [H]	413.8
bromo	CC(=O)CCCBr	CC(=O)C[CH]CBr + [H]	409.6
2-oxopropyl	CC(=O)CCCCC(C)=O	CC(=O)C[CH]CCC(C)=O + [H]	412.2
tert-butyl	CC(=O)CCCC(C)(C)C	CC(=O)C[CH]CC(C)(C)C + [H]	410.5
methyl	CCCCC(C)=O	CC[CH]CC(C)=O + [H]	416.7
cyano	CC(=O)CCCC#N	CC(=O)C[CH]CC#N + [H]	421.1
carbamoyl	CC(=O)CCCC(N)=O	CC(=O)C[CH]CC(N)=O + [H]	411.6
amino	CC(=O)CCCN	CC(=O)C[CH]CN + [H]	420.4
methoxy	COCCCC(C)=O	COC[CH]CC(C)=O + [H]	422.7
cyclopropyl	CC(=O)CCCC1CC1	CC(=O)C[CH]CC1CC1 + [H]	414.3
dimethylamino	CC(=O)CCCN(C)C	CC(=O)C[CH]CN(C)C + [H]	416.6
trifluoromethyl	CC(=O)CCCC(F)(F)F	CC(=O)C[CH]CC(F)(F)F + [H]	418.8
methylsulfonyl	CC(=O)CCCS(C)(=O)=O	CC(=O)C[CH]CS(C)(=O)=O + [H]	406.0
aminomethyl	CC(=O)CCCCN	CC(=O)C[CH]CCN + [H]	411.6
mercapto	CC(=O)CCCS	CC(=O)C[CH]CS + [H]	415.1
propargyl	C#CCCCCC(C)=O	C#CCC[CH]CC(C)=O + [H]	415.4